## Bonds broken and formed (calculated, isolated molecules, 298.15 K, bond dissociation enthalpies in kcal/mol, machine-learned potential, ±0.6 kcal/mol)

COC(=O)CNS(=O)(=O)COC(C)=O + BrBr (bromine) -> CC(=O)OBr + COC(=O)CNS(=O)(=O)CBr
Broken: O-C in COC(=O)CNS(=O)(=O)COC(C)=O 88.8, Br-Br in BrBr (bromine) 46.0
Formed: O-Br in CC(=O)OBr 42.5, C-Br in COC(=O)CNS(=O)(=O)CBr 68.2
ΔH = 134.8 - 110.7 = 24.1 kcal/mol

COC(=O)CNS(=O)(=O)CS + N (ammonia) -> COC(=O)CNS(=O)(=O)CN + S (hydrogen sulfide)
Broken: C-S in COC(=O)CNS(=O)(=O)CS 76.8, N-H in N (ammonia) 107.2
Formed: C-N in COC(=O)CNS(=O)(=O)CN 89.5, S-H in S (hydrogen sulfide) 90.9
ΔH = 184.0 - 180.4 = 3.6 kcal/mol

COC(=O)CS(=O)(=O)NCC(=O)O + OO (hydrogen peroxide) -> COC(=O)CS(=O)(=O)O + O=C(O)CNO
Broken: S-N in COC(=O)CS(=O)(=O)NCC(=O)O 76.9, O-O in OO (hydrogen peroxide) 50.1
Formed: S-O in COC(=O)CS(=O)(=O)O 93.8, N-O in O=C(O)CNO 62.7
ΔH = 127.0 - 156.5 = -29.5 kcal/mol